## Conformers of CP(C)OC(=O)n1nc(S(=O)(=O)CN)cc1F, computed (isolated molecules, atoms numbered as in the SMILES, hydrogens last, from a machine-learned potential, ±0.1 kcal/mol)

conformer: shape | relative energy (kcal/mol)
1: C1-P2-O4-C5 -176°; P2-O4-C5-O6 9°; O4-C5-N7-N8 4°; N8-C9-S10-O11 -102°; C9-S10-C13-N14 67° | 0.00
2: C1-P2-O4-C5 178°; P2-O4-C5-O6 -8°; O4-C5-N7-N8 1°; N8-C9-S10-O11 120°; C9-S10-C13-N14 -70° | 0.02
3: C1-P2-O4-C5 -178°; P2-O4-C5-O6 9°; O4-C5-N7-N8 -177°; N8-C9-S10-O11 -139°; C9-S10-C13-N14 72° | 0.51
4: C1-P2-O4-C5 -78°; P2-O4-C5-O6 8°; O4-C5-N7-N8 -175°; N8-C9-S10-O11 69°; C9-S10-C13-N14 72° | 0.57
5: C1-P2-O4-C5 177°; P2-O4-C5-O6 -9°; O4-C5-N7-N8 171°; N8-C9-S10-O11 155°; C9-S10-C13-N14 -177° | 1.55